# Geometry (computed, isolated molecules, Å, at the energy minimum)

## CN(C)c1ccc2cccc(N(C)C)c2c1, C14H18N2

Rotational constants (GHz): 0.814, 0.405, 0.285

34
CN(C)c1ccc2cccc(N(C)C)c2c1 C14H18N2
H -3.1017 1.7838 2.2090
C 1.7587 -2.2486 -1.2253
H -0.5981 2.6114 1.9979
C 1.4069 -1.1140 -0.5269
H 3.8803 -0.4446 -1.1418
H 1.0763 -0.4285 1.9410
H 4.3231 0.1539 0.4635
C -0.5015 -2.5651 -2.0078
H -3.5389 3.3189 1.4330
H -3.6027 0.6175 -0.8742
C 3.7291 -0.5839 -0.0739
H 2.4365 -1.5607 2.0175
C 0.8055 -2.9718 -1.9742
C -1.6303 1.0458 -0.0710
C -0.9834 3.0736 1.0777
C 0.0596 -0.6351 -0.6011
C -3.2425 2.2890 1.2442
H -1.2429 -3.1223 -2.5648
C -2.2263 -0.9082 -1.3785
H 1.1155 -3.8604 -2.5060
C -2.5882 0.2614 -0.7741
H 2.7113 0.1807 2.2363
H 0.4310 1.1590 0.5059
H -0.1547 3.2159 0.3882
C -0.3319 0.5842 0.0074
N 2.3333 -0.3777 0.2575
H -1.3924 4.0494 1.3305
H 4.0975 -1.5803 0.2090
C -0.8937 -1.3900 -1.3249
H -4.0531 1.7982 0.7167
H 2.7771 -2.6070 -1.1950
C 2.1254 -0.5589 1.6910
H -2.9605 -1.4747 -1.9367
N -2.0243 2.2893 0.4499

## CN(C)c1ccc2cccc(O)c2c1, C12H13NO

Rotational constants (GHz): 1.421, 0.473, 0.358

27
CN(C)c1ccc2cccc(O)c2c1 C12H13NO
H -1.3480 -0.2097 -3.0122
C -0.7071 -0.9084 -0.4320
H -0.8742 -0.6046 2.9620
H 0.6257 0.2376 -1.6742
N -1.2802 -1.6582 -1.4561
C -0.9985 -1.2300 -2.8098
H 0.7741 1.0573 3.7968
C -2.6256 -2.1601 -1.2488
H -2.9384 -2.6885 -2.1452
C 0.2856 0.0261 -0.6746
C 1.9185 1.6891 0.1471
C 2.0840 2.1497 2.5109
C 1.0977 1.2389 2.7810
H -1.4888 -1.9112 -3.4997
H 2.9735 2.5331 -1.1927
C -1.1199 -1.1130 0.9165
H 2.5539 2.7025 3.3117
H -2.6549 -2.8712 -0.4271
O 2.2813 1.8696 -1.1580
H 3.2784 3.1016 0.9734
C 0.8928 0.7343 0.3864
C 0.4879 0.5193 1.7247
H -1.8989 -1.8246 1.1402
H 0.0713 -1.2702 -3.0047
H -3.3486 -1.3617 -1.0438
C -0.5402 -0.4265 1.9478
C 2.4988 2.3786 1.1804

## CN(C)c1ccc2cccc(S)c2c1, C12H13NS

Rotational constants (GHz): 0.994, 0.450, 0.315

27
CN(C)c1ccc2cccc(S)c2c1 C12H13NS
C -0.9629 -0.7043 -0.1520
H -0.4297 -2.9091 1.4759
H -2.7752 -1.7557 1.7781
C 0.3849 -0.5464 0.1065
H 4.0880 2.2072 0.0807
C -1.6898 0.4055 -0.6705
C 2.3060 3.1453 -0.7057
H -3.4130 -2.8444 0.5307
C 0.3165 1.7740 -0.6694
C 1.0489 0.6798 -0.1419
C 3.0388 2.0800 -0.1460
H -1.6319 2.4219 -1.3297
H -3.5304 -1.1028 0.3179
H 2.7286 -0.7132 1.8445
H -2.7367 0.2951 -0.9103
H 0.3857 3.8121 -1.3642
H 0.9696 -1.3689 0.4845
S 3.4624 -0.4286 0.7605
C -1.0679 1.5949 -0.9178
C -0.8061 -3.0418 0.4520
H 0.0414 -3.1781 -0.2158
N -1.6196 -1.9305 0.0082
H 2.8044 4.0800 -0.9193
C 2.4359 0.8742 0.1320
C -2.9000 -1.8992 0.6971
H -1.4135 -3.9438 0.4259
C 0.9656 2.9967 -0.9518

## CN(C)c1cccc2ccc(C3CC3)cc12, C15H17N

Rotational constants (GHz): 0.902, 0.363, 0.274

33
CN(C)c1cccc2ccc(C3CC3)cc12 C15H17N
C -3.3111 1.2669 -0.2915
H -3.8947 -0.2681 1.0755
H -4.3086 1.6694 -0.4002
C -2.2521 1.8477 -1.0237
H -2.4686 2.6748 -1.6833
H -0.1042 1.0019 -3.5642
H 1.7603 -3.7969 1.5772
C 0.6207 -0.1769 0.2274
C -1.4953 -1.3939 1.5541
H -0.0374 -2.6641 2.4255
H 0.7096 0.0108 -2.3437
C 2.2706 -1.6527 1.3343
H 3.6825 -1.8473 3.0421
C -0.9666 1.3633 -0.9231
C 2.6980 -2.1277 2.7007
H 1.4446 0.3312 -0.2544
C 2.5913 -3.1073 1.5734
H 3.0097 -1.0926 0.7787
C -1.7721 -0.3143 0.6794
C -3.0854 0.1937 0.5258
C -0.0846 3.2459 -2.1689
H -0.4049 3.9050 -1.3653
H 1.9385 -2.1533 3.4679
C -0.2160 -1.8402 1.7469
C 0.8752 -1.2170 1.0910
H -0.8240 3.2912 -2.9809
H 1.5606 1.3793 -3.0725
C -0.6954 0.2838 -0.0209
N 0.1176 1.9062 -1.6557
H -2.3193 -1.8575 2.0811
C 0.5938 1.0242 -2.7163
H 0.8635 3.6091 -2.5627
H 3.5036 -3.4947 1.1464

## CN(C)c1cccc2ccc(F)cc12, C12H12FN

Rotational constants (GHz): 1.020, 0.594, 0.395

26
CN(C)c1cccc2ccc(F)cc12 C12H12FN
H -1.8250 0.4459 2.1677
F 2.1810 -1.1528 -3.2750
C -0.0172 1.5457 -1.0787
N -0.2868 -1.4904 1.0828
C 0.8813 -0.7072 -1.3836
H -0.9531 3.4626 -0.7376
C 1.3828 1.0406 -2.9983
C -1.4931 2.0424 0.7631
H 1.8824 1.3184 -3.9142
C -1.3196 0.7302 1.2568
C -1.2863 -1.9954 2.0036
H -2.1342 2.7261 1.3015
H -1.2513 -1.5079 2.9880
H 1.2300 -2.7473 1.7787
H 1.8034 -1.2917 0.9556
H 1.1630 -1.1749 2.6021
C -0.5067 -0.1735 0.6100
C 0.6349 1.9328 -2.2760
H 0.9554 -1.7411 -1.0845
C -0.8399 2.4533 -0.3656
H -2.2794 -1.8618 1.5811
C 0.1328 0.2150 -0.6112
C 1.4764 -0.2797 -2.5333
C 1.0516 -1.6825 1.6347
H 0.5270 2.9525 -2.6203
H -1.1096 -3.0593 2.1528

## COC(=O)c1ccc2cccc(Br)c2c1, C12H9BrO2

Rotational constants (GHz): 0.642, 0.322, 0.215

24
COC(=O)c1ccc2cccc(Br)c2c1 C12H9BrO2
Br 2.6138 1.7582 -1.6677
C 0.4062 1.3703 -3.3607
H -1.2505 1.1180 -4.7151
C -1.9896 -0.6694 -0.5457
C 0.8813 1.1346 -2.0982
C -0.8853 0.9268 -3.7162
C 0.5702 0.1816 0.1890
C 0.1101 0.4479 -1.1217
H -2.1265 -1.4293 1.4512
O -0.4519 -1.3478 3.2936
H -2.6581 -0.0742 -3.0747
C -1.5262 -0.9126 0.7170
H -2.9789 -0.9940 -0.8393
C -1.6668 0.2650 -2.8069
C 1.9346 -0.6023 4.0398
H 1.0195 1.8946 -4.0780
C -0.2303 -0.4836 1.0861
H 1.2939 -0.1134 4.7686
H 1.5566 0.5039 0.4834
C -1.1906 0.0125 -1.4985
O 1.4664 -0.3391 2.7129
H 2.9395 -0.1988 4.0780
C 0.2227 -0.7773 2.4712
H 1.9400 -1.6718 4.2321